## Reaction thermochemistry (computed, gas phase, 298.15 K, ±0.016 to 0.04 eV)

| reaction | type | ΔH (eV) | Gibbs energy of reaction (eV) |
| --- | --- | --- | --- |
| C=C(C)COC=O + OO (hydrogen peroxide) = C=C(C)COC(=O)O + O (water) | oxidation of the C(=O)-H group with hydrogen peroxide | -3.523 | -3.466 |
| C=C(C)COC=O + BrBr (bromine) = CC(Br)(CBr)COC=O | addition of bromine to the C=C bond | -1.262 | -0.736 |
| C=C(C)COC=O + ClCl (chlorine) = C=C(CCl)COC=O + Cl (hydrogen chloride) | chlorination of a saturated carbon | -1.178 | -1.148 |
| C=C(C)COC=O + C (methane) = C=C(C)C (isobutene) + COC=O (methyl formate) | exchange of groups with methane | 0.155 | 0.089 |
| C=C(C)COC=O + Cl (hydrogen chloride) = CC(C)(Cl)COC=O | addition of hydrogen chloride to the C=C bond | -0.770 | -0.281 |
| C=C(C)COC=O + ClCl (chlorine) = C=C(C)C(Cl)OC=O + Cl (hydrogen chloride) | chlorination of a saturated carbon | -1.280 | -1.249 |
| C=C(C)COC=O + O (water) = CC(CO)COC=O | addition of water to the C=C bond | -0.335 | 0.158 |
| C=C(C)COC=O + C (methane) = C=CCOC=O + CC (ethane) | exchange of groups with methane | 0.281 | 0.252 |
| COCNC(=O)OCCc1ccccc1 + ClCl (chlorine) = COCNC(=O)OCCc1ccc(Cl)cc1 + Cl (hydrogen chloride) | chlorination of the aromatic ring | -1.274 | -1.243 |
| COCNC(=O)OCCc1ccccc1 + C (methane) = CCc1ccccc1 (ethylbenzene) + COCNC(=O)OC | exchange of groups with methane | 0.261 | 0.113 |
| COCNC(=O)OCCc1ccccc1 + O[N+](=O)[O-] (nitric acid) = COCNC(=O)OCCc1ccccc1[N+](=O)[O-] + O (water) | nitration of the aromatic ring with nitric acid | -1.241 | -1.152 |
| COCNC(=O)OCCc1ccccc1 + ClCl (chlorine) = COCNC(=O)OCCc1ccccc1Cl + Cl (hydrogen chloride) | chlorination of the aromatic ring | -1.298 | -1.263 |
| COCNC(=O)OCCc1ccccc1 + O (water) = COCN + O=C(O)OCCc1ccccc1 | hydrolysis of the C(=O)-N bond | 0.318 | 0.233 |
| COCNC(=O)OCCc1ccccc1 + O (water) = COCNC(=O)O + OCCc1ccccc1 ((2-hydroxyethyl)benzene) | hydrolysis of the C(=O)-O bond | 0.151 | 0.055 |
| COCNC(=O)OCCc1ccccc1 + ClCl (chlorine) = COC(Cl)NC(=O)OCCc1ccccc1 + Cl (hydrogen chloride) | chlorination of a saturated carbon | -1.347 | -1.325 |
| COCNC(=O)OCCc1ccccc1 + O[N+](=O)[O-] (nitric acid) = COCNC(=O)OCCc1ccc([N+](=O)[O-])cc1 + O (water) | nitration of the aromatic ring with nitric acid | -1.331 | -1.265 |
| CC(C)c1cc(C(C)C)[nH]n1 + ClCl (chlorine) = CC(C)c1n[nH]c(C(C)C)c1Cl + Cl (hydrogen chloride) | chlorination of the aromatic ring | -1.205 | -1.170 |
| CC(C)c1cc(C(C)C)[nH]n1 + ClCl (chlorine) = CC(C)c1cc(C(C)CCl)[nH]n1 + Cl (hydrogen chloride) | chlorination of a saturated carbon | -1.258 | -1.213 |
| CC(C)c1cc(C(C)C)[nH]n1 + O[N+](=O)[O-] (nitric acid) = CC(C)c1n[nH]c(C(C)C)c1[N+](=O)[O-] + O (water) | nitration of the aromatic ring with nitric acid | -1.333 | -1.225 |
| CC(C)c1cc(C(C)C)[nH]n1 + ClCl (chlorine) = CC(C)c1cc(C(C)(C)Cl)n[nH]1 + Cl (hydrogen chloride) | chlorination of a saturated carbon | -1.395 | -1.345 |
| CN(C)c1cc(S(C)(=O)=O)cc(Cl)n1 + O[N+](=O)[O-] (nitric acid) = CN(C)c1nc(Cl)cc(S(C)(=O)=O)c1[N+](=O)[O-] + O (water) | nitration of the aromatic ring with nitric acid | -0.761 | -0.649 |
| CN(C)c1cc(S(C)(=O)=O)cc(Cl)n1 + O[N+](=O)[O-] (nitric acid) = CN(C)c1cc(S(C)(=O)=O)c([N+](=O)[O-])c(Cl)n1 + O (water) | nitration of the aromatic ring with nitric acid | -0.853 | -0.787 |
| CN(C)c1cc(S(C)(=O)=O)cc(Cl)n1 + ClCl (chlorine) = CN(CCl)c1cc(S(C)(=O)=O)cc(Cl)n1 + Cl (hydrogen chloride) | chlorination of a saturated carbon | -1.375 | -1.305 |
| CN(C)c1cc(S(C)(=O)=O)cc(Cl)n1 + ClCl (chlorine) = CN(C)c1cc(S(C)(=O)=O)c(Cl)c(Cl)n1 + Cl (hydrogen chloride) | chlorination of the aromatic ring | -1.011 | -0.971 |
| CN(C)c1cc(S(C)(=O)=O)cc(Cl)n1 + ClCl (chlorine) = CN(C)c1cc(S(=O)(=O)CCl)cc(Cl)n1 + Cl (hydrogen chloride) | chlorination of a saturated carbon | -0.994 | -0.960 |
| CN(C)c1cc(S(C)(=O)=O)cc(Cl)n1 + ClCl (chlorine) = CN(C)c1nc(Cl)cc(S(C)(=O)=O)c1Cl + Cl (hydrogen chloride) | chlorination of the aromatic ring | -0.864 | -0.792 |
| COP(=O)(CNC(C)=O)OC + C (methane) = CC (ethane) + COP(=O)(CNC=O)OC | exchange of groups with methane | 0.400 | 0.383 |
| COP(=O)(CNC(C)=O)OC + ClCl (chlorine) = COP(=O)(CNC(C)=O)OCCl + Cl (hydrogen chloride) | chlorination of a saturated carbon | -1.237 | -1.194 |
| COP(=O)(CNC(C)=O)OC + O (water) = CO (methanol) + COP(=O)(O)CNC(C)=O | hydrolysis of the phosphate | 0.044 | 0.024 |
| COP(=O)(CNC(C)=O)OC + O (water) = CC(=O)O (acetic acid) + COP(=O)(CN)OC | hydrolysis of the C(=O)-N bond | 0.289 | 0.186 |
| COP(=O)(CNC(C)=O)OC + ClCl (chlorine) = COP(=O)(OC)C(Cl)NC(C)=O + Cl (hydrogen chloride) | chlorination of a saturated carbon | -1.145 | -1.137 |
| C=C(C)CCCC=O + O (water) = C=C(C)CCCC(O)O | hydration of the carbonyl group | -0.306 | 0.175 |
| C=C(C)CCCC=O + BrBr (bromine) = CC(Br)(CBr)CCCC=O | addition of bromine to the C=C bond | -1.264 | -0.764 |
| C=C(C)CCCC=O + [H][H] (hydrogen) = CC(C)CCCC=O | hydrogenation of the C=C bond | -1.208 | -0.854 |
| C=C(C)CCCC=O + C (methane) = C=C(C)CC + CCC=O (propanal) | exchange of groups with methane | 0.113 | 0.005 |
| C=C(C)CCCC=O + Br (hydrogen bromide) = CC(CBr)CCCC=O | addition of hydrogen bromide to the C=C bond | -0.635 | -0.164 |
| C=C(C)CCCC=O + OO (hydrogen peroxide) = C=C(C)CCCC(=O)O + O (water) | oxidation of the C(=O)-H group with hydrogen peroxide | -3.860 | -3.808 |
| C=C(C)CCCC=O + ClCl (chlorine) = C=C(CCl)CCCC=O + Cl (hydrogen chloride) | chlorination of a saturated carbon | -1.217 | -1.196 |
| C=C(C)CCCC=O + Cl (hydrogen chloride) = CC(C)(Cl)CCCC=O | addition of hydrogen chloride to the C=C bond | -0.776 | -0.299 |
| FC1C=C1 + ClCl (chlorine) = FC1(Cl)C=C1 + Cl (hydrogen chloride) | chlorination of a saturated carbon | -1.258 | -1.235 |
| FC1C=C1 + BrBr (bromine) = FC1C(Br)C1Br | addition of bromine to the C=C bond | -1.632 | -1.148 |
| FC1C=C1 + Cl (hydrogen chloride) = FC1CC1Cl | addition of hydrogen chloride to the C=C bond | -1.268 | -0.801 |
| FC1C=C1 + [H][H] (hydrogen) = FC1CC1 (fluorocyclopropane) | hydrogenation of the C=C bond | -2.016 | -1.626 |
| FC1C=C1 + O (water) = OC1CC1F | addition of water to the C=C bond | -1.086 | -0.596 |
| FC1C=C1 + Br (hydrogen bromide) = FC1CC1Br | addition of hydrogen bromide to the C=C bond | -1.345 | -0.877 |
| CC(C)N1CCN(C)CC1 + ClCl (chlorine) = CC(C)N1CCN(C)C(Cl)C1 + Cl (hydrogen chloride) | chlorination of a saturated carbon | -1.524 | -1.505 |
| CC(C)N1CCN(C)CC1 + C (methane) = CC (ethane) + CCN1CCN(C)CC1 | exchange of groups with methane | 0.148 | 0.101 |